## Calculated dissociation curves (gas phase, molecules kept rigid in the shapes that they have in contact, zero with the same shapes far apart, ±0.004 eV)

### N[C@@](O)(Cl)C[SiH3] and c1cnc[nH]1, H···N

{"distance_angstrom": 1.36, "energy_ev": -0.147}
{"distance_angstrom": 1.56, "energy_ev": -0.478}
{"distance_angstrom": 1.76, "energy_ev": -0.549}
{"distance_angstrom": 1.96, "energy_ev": -0.511}
{"distance_angstrom": 2.16, "energy_ev": -0.438}
{"distance_angstrom": 2.46, "energy_ev": -0.323}
{"distance_angstrom": 2.76, "energy_ev": -0.229}
{"distance_angstrom": 3.26, "energy_ev": -0.128}
{"distance_angstrom": 3.76, "energy_ev": -0.073}
{"distance_angstrom": 4.76, "energy_ev": -0.026}
{"distance_angstrom": 5.76, "energy_ev": -0.010}
{"distance_angstrom": 7.76, "energy_ev": -0.002}

### C=C/C=N/O and phenol (Oc1ccccc1), O···H

{"distance_angstrom": 1.53, "energy_ev": -0.114}
{"distance_angstrom": 1.73, "energy_ev": -0.271}
{"distance_angstrom": 1.93, "energy_ev": -0.304}
{"distance_angstrom": 2.13, "energy_ev": -0.287}
{"distance_angstrom": 2.33, "energy_ev": -0.251}
{"distance_angstrom": 2.63, "energy_ev": -0.194}
{"distance_angstrom": 2.93, "energy_ev": -0.145}
{"distance_angstrom": 3.43, "energy_ev": -0.089}
{"distance_angstrom": 3.93, "energy_ev": -0.055}
{"distance_angstrom": 4.93, "energy_ev": -0.023}
{"distance_angstrom": 5.93, "energy_ev": -0.011}
{"distance_angstrom": 7.93, "energy_ev": -0.004}